Bond lengths and angles (computed, gas phase, atoms numbered as in the SMILES, hydrogens last):

N#C[C@H](CCl)C[N+](=O)[O-]

bond: length (Å)
N1#C2: 1.156
C2-C3: 1.466
C3-C4: 1.527
C4-Cl5: 1.778
C3-C6: 1.523
C6-N7: 1.498
N7=O8: 1.216
N7-O9: 1.223

angle: value (degrees)
N1-C2-C3: 179.1
C2-C3-C4: 111.2
C2-C3-C6: 108.1
C4-C3-C6: 113.8
C3-C4-Cl5: 111.9
C3-C6-N7: 111.6
C6-N7-O8: 116.3
C6-N7-O9: 118.1
O8-N7-O9: 125.7

N#C[C@H](CCl)Cc1ccncc1

bond: length (Å)
N1#C2: 1.156
C2-C3: 1.468
C3-C4: 1.527
C4-Cl5: 1.780
C3-C6: 1.542
C6-C7: 1.503
C7:C8: 1.393
C8:C9: 1.389
C9:N10: 1.335
N10:C11: 1.335
C11:C12: 1.390
C12:C7: 1.392

angle: value (degrees)
N1-C2-C3: 179.4
C2-C3-C4: 108.1
C2-C3-C6: 110.9
C4-C3-C6: 113.8
C3-C4-Cl5: 110.5
C3-C6-C7: 113.4
C6-C7-C8: 121.5
C6-C7-C12: 121.2
C8-C7-C12: 117.3
C7-C8-C9: 119.1
C8-C9-N10: 123.9
C9-N10-C11: 116.7
N10-C11-C12: 123.8
C11-C12-C7: 119.2

N#C[C@H](CF)c1ccc([N+](=O)[O-])cc1

bond: length (Å)
N1#C2: 1.156
C2-C3: 1.464
C3-C4: 1.532
C4-F5: 1.378
C3-C6: 1.514
C6:C7: 1.394
C7:C8: 1.387
C8:C9: 1.386
C9-N10: 1.469
N10=O11: 1.221
N10-O12: 1.221
C9:C13: 1.385
C13:C14: 1.388
C14:C6: 1.393

angle: value (degrees)
N1-C2-C3: 177.5
C2-C3-C4: 107.9
C2-C3-C6: 112.3
C4-C3-C6: 111.7
C3-C4-F5: 108.6
C3-C6-C7: 118.9
C3-C6-C14: 121.3
C7-C6-C14: 119.8
C6-C7-C8: 120.5
C7-C8-C9: 118.4
C8-C9-N10: 118.8
C8-C9-C13: 122.4
N10-C9-C13: 118.8
C9-N10-O11: 117.5

N#C[C@H](CN)CBr

bond: length (Å)
N1#C2: 1.157
C2-C3: 1.469
C3-C4: 1.533
C4-N5: 1.455
C3-C6: 1.525
C6-Br7: 1.941

angle: value (degrees)
N1-C2-C3: 177.9
C2-C3-C4: 109.1
C2-C3-C6: 108.2
C4-C3-C6: 112.9
C3-C4-N5: 109.9
C3-C6-Br7: 110.5

N#C[C@H](CN)CC1CC1

bond: length (Å)
N1#C2: 1.157
C2-C3: 1.466
C3-C4: 1.539
C4-N5: 1.449
C3-C6: 1.532
C6-C7: 1.503
C7-C8: 1.502
C8-C9: 1.505
C9-C7: 1.499

angle: value (degrees)
N1-C2-C3: 177.9
C2-C3-C4: 109.4
C2-C3-C6: 110.6
C4-C3-C6: 111.9
C3-C4-N5: 116.4
C3-C6-C7: 113.0
C6-C7-C8: 118.8
C6-C7-C9: 119.4
C8-C7-C9: 60.2
C7-C8-C9: 59.8
C8-C9-C7: 60.0

N#C[C@H](CN)CO

bond: length (Å)
N1#C2: 1.156
C2-C3: 1.464
C3-C4: 1.533
C4-N5: 1.465
C3-C6: 1.537
C6-O7: 1.405

angle: value (degrees)
N1-C2-C3: 178.3
C2-C3-C4: 108.9
C2-C3-C6: 109.7
C4-C3-C6: 112.8
C3-C4-N5: 110.2
C3-C6-O7: 111.8